Electron affinities of radicals (computed, isolated molecules, 298.15 K, from a machine-learned potential, ±0.03 eV)

{"radical": "CO[C](C)C#N", "anion": "CO[C-](C)C#N", "electron_affinity_ev": 0.960}
{"radical": "CC(=O)O[C](N)C(=O)NCCc1ccccc1", "anion": "CC(=O)O[C-](N)C(=O)NCCc1ccccc1", "electron_affinity_ev": 1.591}
{"radical": "N#CN1CC[C](C=O)CC1", "anion": "N#CN1CC[C-](C=O)CC1", "electron_affinity_ev": 2.182}
{"radical": "COP(=O)(OC)OCC(=O)[CH]SC", "anion": "COP(=O)(OC)OCC(=O)[CH-]SC", "electron_affinity_ev": 2.292}
{"radical": "O=C(Cc1cccs1)[C](O)c1ccncc1", "anion": "O=C(Cc1cccs1)[C-](O)c1ccncc1", "electron_affinity_ev": 2.318}
{"radical": "Fc1cc([S])n[nH]1", "anion": "Fc1cc([S-])n[nH]1", "electron_affinity_ev": 2.371}
{"radical": "COP(=O)(OC)O[CH]C(=O)CSC", "anion": "COP(=O)(OC)O[CH-]C(=O)CSC", "electron_affinity_ev": 2.393}
{"radical": "[CH2]C(=O)Oc1cc(N(C)C)c(SC)o1", "anion": "[CH2-]C(=O)Oc1cc(N(C)C)c(SC)o1", "electron_affinity_ev": 2.429}
{"radical": "[CH2]C(=O)OC(N)C(=O)NCCc1ccccc1", "anion": "[CH2-]C(=O)OC(N)C(=O)NCCc1ccccc1", "electron_affinity_ev": 2.432}
{"radical": "C#CC1=C[N]c2cc(OC)ccc21", "anion": "C#Cc1c[n-]c2cc(OC)ccc12", "electron_affinity_ev": 2.558}
{"radical": "O=C([CH]c1cccs1)C(O)c1ccncc1", "anion": "O=C([CH-]c1cccs1)C(O)c1ccncc1", "electron_affinity_ev": 2.607}
{"radical": "CN(C)c1ccc2c(c1)[N]C=C2C(N)=O", "anion": "CN(C)c1ccc2c(C(N)=O)c[n-]c2c1", "electron_affinity_ev": 2.648}
{"radical": "[C]#Cc1c[nH]c2cc(OC)ccc12", "anion": "[C-]#Cc1c[nH]c2cc(OC)ccc12", "electron_affinity_ev": 2.707}
{"radical": "CN(C)c1ccc2c(C([NH])=O)c[nH]c2c1", "anion": "CN(C)c1ccc2c(C([NH-])=O)c[nH]c2c1", "electron_affinity_ev": 2.770}
{"radical": "FC1=CC(S)=N[N]1", "anion": "Fc1cc(S)n[n-]1", "electron_affinity_ev": 3.030}
{"radical": "[O]C(C(=O)Cc1cccs1)c1ccncc1", "anion": "O=C(Cc1cccs1)C([O-])c1ccncc1", "electron_affinity_ev": 3.062}
{"radical": "CC(=O)OC(N)C(=O)[N]CCc1ccccc1", "anion": "CC(=O)OC(N)C(=O)[N-]CCc1ccccc1", "electron_affinity_ev": 3.125}
{"radical": "[C]#CC(C)(C)CSC", "anion": "[C-]#CC(C)(C)CSC", "electron_affinity_ev": 3.151}
{"radical": "NC(=O)c1cccc(C(=O)[CH]C=O)c1", "anion": "NC(=O)c1cccc(C(=O)[CH-]C=O)c1", "electron_affinity_ev": 3.270}
{"radical": "[NH]C(=O)c1cccc(C(=O)CC=O)c1", "anion": "[NH-]C(=O)c1cccc(C(=O)CC=O)c1", "electron_affinity_ev": 3.498}